Isomers (calculated, isolated molecules, 298.15 K)

**C9H16O2Si (±2 kJ/mol)**

isomer	enthalpy above the lowest of these (kJ/mol)
C=C/C=C(\CO)C(=O)[Si](C)(C)C	69.1
C[Si](C)(C)C(=O)CC(=O)C1CC1	41.3
C=C/C=C(/OC)C(=O)[Si](C)(C)C	104.3
C=C/C=C(\C(=O)CO)[Si](C)(C)C	39.4
C=C/C=C(\C(=O)OC)[Si](C)(C)C	0.0
C=CCC(=O)CC(=O)[Si](C)(C)C	29.1

**C12H13NO (±3 kJ/mol)**

isomer	enthalpy above the lowest of these (kJ/mol)
COc1ccc(C2C=CNC=C2)cc1	20.4
CC(=O)CC=C=Cc1ccc(N)cc1	29.9
O=C[C@H](/C=C/c1ccncc1)C1CC1	75.4
C=C(C)C(=C=O)Cc1ccc(N)cc1	0.0

**C8H4ClFO (±2 kJ/mol)**

isomer	enthalpy above the lowest of these (kJ/mol)
Fc1cc2ccc(Cl)cc2o1	0.0
Fc1ccc2cc(Cl)oc2c1	2.8

**C15H21NO3 (±3 kJ/mol)**

isomer	enthalpy above the lowest of these (kJ/mol)
CCOc1ccc(CC(=O)[C@H]2CNCCOC2)cc1	167.7
CCOc1cccc(C(=O)NC2(OCC)CCC2)c1	123.8
CC[C@H]1CCOC[C@@H]1C(=O)N(CO)c1ccccc1	41.9
CCO[C@]1(NC(=O)c2ccccc2)CCCC[C@@H]1O	0.0

**C10H13FN2O4S (±1.2 kJ/mol)**

isomer	enthalpy above the lowest of these (kJ/mol)
COC(=O)c1c[nH]c(S(=O)(=O)N[C@H]2C[C@@H]2F)c1C	0.0
COC(=O)c1c[nH]c(S(=O)(=O)N[C@H]2C[C@H]2F)c1C	7.3

**C11H13BrFN4O2PS (±1.3 kJ/mol)**

isomer	enthalpy above the lowest of these (kJ/mol)
CC[P@](C)N[C@@]1(S)Nc2c(Br)c(O)c(F)c(O)c2N1C#N	0.0
CC[P@](C)N[C@]1(S)Nc2c(Br)c(O)c(F)c(O)c2N1C#N	0.5

**C6H11OP (±1.5 kJ/mol)**

isomer	enthalpy above the lowest of these (kJ/mol)
CCC(=C=O)P(C)C	0.0
COCC#CP(C)C	150.4
C=C(O)/C=C\P(C)C	27.7
C=C(/C=C\O)P(C)C	39.8

**C9H10O4 (±2 kJ/mol)**

isomer	enthalpy above the lowest of these (kJ/mol)
CC(=O)OCC(=O)Cc1ccco1	0.0
C#CCCC(=O)OC(=O)C[C@H]1CO1	205.1
COC(=O)CC(=O)Cc1ccco1	4.8